Computed positions (Å), molecules relaxed and distorted. Atoms in the order of the SMILES, hydrogens last

CP(C)/C=C\C(=O)C[S@@](C)=O

Relaxed:
atom,x (Å),y (Å),z (Å)
C1,0.013,-2.965,0.117
P2,0.408,-1.675,-1.131
C3,1.757,-2.551,-2.025
C4,1.450,-0.527,-0.188
C5,1.041,0.391,0.709
C6,-0.379,0.572,1.043
O7,-1.230,-0.239,0.713
C8,-0.762,1.860,1.725
S9,-0.651,3.277,0.578
C10,-1.998,2.762,-0.490
O11,-1.129,4.451,1.339
H12,-0.742,-2.591,0.801
H13,0.899,-3.274,0.670
H14,-0.388,-3.828,-0.415
H15,2.230,-1.867,-2.730
H16,2.514,-2.955,-1.353
H17,1.324,-3.371,-2.599
H18,2.504,-0.522,-0.449
H19,1.750,1.084,1.144
H20,-1.781,1.819,2.101
H21,-0.066,2.116,2.524
H22,-2.905,2.702,0.108
H23,-1.766,1.800,-0.944
H24,-2.096,3.530,-1.253

8.891 eV higher:
atom,x (Å),y (Å),z (Å)
C1,-0.132,-3.075,0.281
P2,0.295,-1.630,-1.114
C3,1.832,-2.689,-1.992
C4,1.490,-0.462,-0.198
C5,1.063,0.229,0.819
C6,-0.420,0.748,0.922
O7,-1.256,-0.497,0.810
C8,-0.780,1.792,1.667
S9,-0.592,3.351,0.379
C10,-1.907,2.779,-0.326
O11,-1.178,4.618,1.276
H12,-0.698,-2.520,0.723
H13,0.989,-3.259,0.624
H14,-0.272,-4.066,-0.353
H15,2.263,-1.861,-2.686
H16,2.668,-3.149,-1.465
H17,1.128,-3.313,-2.493
H18,2.409,-0.479,-0.480
H19,1.612,0.977,1.111
H20,-1.671,1.756,2.175
H21,0.005,2.208,2.470
H22,-2.918,2.840,0.025
H23,-1.675,1.721,-0.829
H24,-2.138,3.515,-1.191

CP(C)(=O)c1cccc(-c2ccccc2)c1

0.796 eV higher:
atom,x (Å),y (Å),z (Å)
C1,0.006,-3.881,-1.508
P2,-1.108,-2.705,-0.628
C3,-2.651,-2.841,-1.496
O4,-1.245,-2.993,0.783
C5,-0.448,-1.124,-0.962
C6,-0.275,-0.553,-2.247
C7,0.237,0.702,-2.469
C8,0.603,1.483,-1.330
C9,0.405,0.953,-0.029
C10,0.745,1.798,1.121
C11,-0.076,1.796,2.283
C12,0.271,2.577,3.379
C13,1.374,3.411,3.385
C14,2.208,3.481,2.220
C15,1.879,2.673,1.104
C16,-0.120,-0.306,0.121
H17,-0.392,-4.836,-1.423
H18,0.981,-3.847,-1.040
H19,0.101,-3.571,-2.606
H20,-2.515,-2.541,-2.619
H21,-3.341,-2.122,-1.067
H22,-3.057,-3.816,-1.460
H23,-0.536,-1.165,-3.171
H24,0.410,1.067,-3.427
H25,0.982,2.464,-1.474
H26,-0.969,1.131,2.311
H27,-0.375,2.572,4.257
H28,1.596,4.011,4.205
H29,3.021,4.090,2.202
H30,2.514,2.676,0.271
H31,-0.268,-0.698,1.124

Relaxed:
atom,x (Å),y (Å),z (Å)
C1,0.003,-3.853,-1.515
P2,-1.096,-2.729,-0.635
C3,-2.654,-2.809,-1.534
O4,-1.219,-3.010,0.809
C5,-0.443,-1.079,-0.967
C6,-0.246,-0.583,-2.258
C7,0.270,0.693,-2.434
C8,0.589,1.477,-1.329
C9,0.399,0.997,-0.032
C10,0.735,1.831,1.143
C11,-0.060,1.794,2.291
C12,0.251,2.581,3.393
C13,1.363,3.415,3.368
C14,2.164,3.457,2.231
C15,1.851,2.671,1.128
C16,-0.120,-0.291,0.134
H17,-0.383,-4.867,-1.422
H18,0.987,-3.805,-1.053
H19,0.086,-3.589,-2.568
H20,-2.527,-2.557,-2.586
H21,-3.353,-2.112,-1.078
H22,-3.055,-3.818,-1.448
H23,-0.492,-1.185,-3.125
H24,0.418,1.085,-3.430
H25,0.970,2.479,-1.477
H26,-0.935,1.160,2.313
H27,-0.379,2.545,4.271
H28,1.606,4.025,4.226
H29,3.036,4.093,2.206
H30,2.492,2.692,0.257
H31,-0.263,-0.706,1.123

OCC[C@@H](Br)Cc1ccco1

Relaxed:
atom,x (Å),y (Å),z (Å)
O1,-0.108,2.841,0.924
C2,-0.886,2.638,-0.250
C3,-0.779,1.177,-0.619
C4,-1.288,0.232,0.451
Br5,-3.218,0.487,0.708
C6,-1.058,-1.239,0.119
C7,0.389,-1.566,0.028
C8,1.196,-1.972,-0.984
C9,2.511,-2.103,-0.427
C10,2.398,-1.759,0.877
O11,1.112,-1.429,1.176
H12,-0.281,3.723,1.256
H13,-0.506,3.247,-1.074
H14,-1.929,2.907,-0.072
H15,-1.315,0.996,-1.553
H16,0.274,0.937,-0.788
H17,-0.856,0.482,1.415
H18,-1.529,-1.476,-0.835
H19,-1.530,-1.855,0.883
H20,0.891,-2.157,-1.998
H21,3.411,-2.407,-0.930
H22,3.098,-1.701,1.690

1.137 eV higher:
atom,x (Å),y (Å),z (Å)
O1,-0.107,2.813,0.944
C2,-0.878,2.676,-0.226
C3,-0.803,1.165,-0.679
C4,-1.280,0.235,0.466
Br5,-3.165,0.441,0.692
C6,-1.065,-1.253,0.142
C7,0.377,-1.578,-0.002
C8,1.237,-1.976,-0.965
C9,2.448,-2.095,-0.358
C10,2.394,-1.762,0.884
O11,1.082,-1.397,1.156
H12,-0.273,3.790,1.237
H13,-0.502,3.279,-1.005
H14,-1.935,2.920,-0.072
H15,-1.312,1.029,-1.553
H16,0.316,0.901,-0.823
H17,-0.875,0.470,1.485
H18,-1.500,-1.455,-0.927
H19,-1.502,-1.866,0.842
H20,0.931,-2.145,-2.022
H21,3.349,-2.422,-0.958
H22,3.072,-1.721,1.676

COC(=O)C/N=C(\CCl)OC

Relaxed:
atom,x (Å),y (Å),z (Å)
C1,-2.032,2.320,-2.270
O2,-1.752,1.983,-0.906
C3,-0.867,0.991,-0.750
O4,-0.358,0.394,-1.664
C5,-0.562,0.768,0.718
N6,-0.177,-0.597,0.992
C7,1.018,-0.947,0.759
C8,2.153,-0.110,0.241
Cl9,2.899,0.801,1.587
O10,1.432,-2.202,0.988
C11,0.446,-3.084,1.524
H12,-2.723,3.153,-2.226
H13,-2.481,1.474,-2.781
H14,-1.117,2.604,-2.783
H15,-1.454,1.009,1.290
H16,0.204,1.501,0.995
H17,2.920,-0.748,-0.183
H18,1.813,0.607,-0.496
H19,0.951,-4.035,1.651
H20,0.082,-2.708,2.476
H21,-0.392,-3.177,0.837

1.115 eV higher:
atom,x (Å),y (Å),z (Å)
C1,-2.032,2.320,-2.270
O2,-1.929,2.181,-0.936
C3,-0.867,0.991,-0.750
O4,-0.358,0.394,-1.664
C5,-0.562,0.768,0.718
N6,-0.177,-0.597,0.992
C7,1.018,-0.947,0.759
C8,2.153,-0.110,0.241
Cl9,2.899,0.801,1.587
O10,1.432,-2.202,0.988
C11,0.446,-3.084,1.524
H12,-2.723,3.153,-2.226
H13,-2.481,1.474,-2.781
H14,-1.117,2.604,-2.783
H15,-1.454,1.009,1.290
H16,0.204,1.501,0.995
H17,2.920,-0.748,-0.183
H18,1.813,0.607,-0.496
H19,0.951,-4.035,1.651
H20,0.082,-2.708,2.476
H21,-0.392,-3.177,0.837

COC(=O)C(=S)CC1CCC1

Relaxed:
atom,x (Å),y (Å),z (Å)
C1,-3.013,-1.136,2.216
O2,-1.980,-0.163,2.013
C3,-0.775,-0.682,1.799
O4,-0.540,-1.865,1.745
C5,0.305,0.358,1.625
S6,0.297,1.728,2.486
C7,1.354,-0.021,0.628
C8,0.781,0.004,-0.784
C9,0.360,1.363,-1.389
C10,0.918,0.871,-2.743
C11,1.758,-0.167,-1.967
H12,-3.921,-0.565,2.362
H13,-3.096,-1.783,1.346
H14,-2.790,-1.740,3.090
H15,2.183,0.680,0.704
H16,1.705,-1.028,0.857
H17,-0.035,-0.716,-0.871
H18,0.971,2.168,-0.978
H19,-0.687,1.647,-1.334
H20,0.143,0.387,-3.336
H21,1.447,1.588,-3.366
H22,2.740,0.232,-1.712
H23,1.875,-1.162,-2.391

9.877 eV higher:
atom,x (Å),y (Å),z (Å)
C1,-2.967,-1.122,2.219
O2,-1.956,-0.213,2.068
C3,-0.807,-0.655,1.815
O4,-0.367,-1.958,1.547
C5,0.415,0.647,1.522
S6,0.288,1.689,2.526
C7,1.483,-0.004,0.715
C8,0.884,0.110,-0.962
C9,0.522,1.385,-1.332
C10,0.922,0.733,-2.903
C11,1.824,-0.209,-1.821
H12,-3.882,-0.466,2.420
H13,-3.174,-1.791,1.134
H14,-2.774,-1.824,3.054
H15,2.099,0.670,0.568
H16,1.618,-1.168,0.830
H17,0.066,-0.721,-0.957
H18,0.901,2.061,-0.902
H19,-0.681,1.767,-1.272
H20,0.074,0.325,-3.301
H21,1.483,1.680,-3.172
H22,2.700,0.323,-1.715
H23,1.774,-1.093,-2.323

C[S@@](=O)[C@H](C=O)c1ccccc1

Relaxed:
atom,x (Å),y (Å),z (Å)
C1,-1.191,-2.022,2.565
S2,-0.028,-1.749,1.226
O3,-0.382,-2.709,0.152
C4,-0.661,-0.093,0.704
C5,-2.052,-0.275,0.134
O6,-3.051,-0.121,0.792
C7,0.291,0.520,-0.280
C8,0.601,-0.125,-1.480
C9,1.473,0.469,-2.384
C10,2.038,1.708,-2.105
C11,1.733,2.354,-0.912
C12,0.863,1.762,-0.005
H13,-2.213,-1.951,2.198
H14,-0.984,-3.025,2.929
H15,-1.007,-1.293,3.351
H16,-0.731,0.498,1.618
H17,-2.097,-0.566,-0.926
H18,0.179,-1.099,-1.689
H19,1.712,-0.039,-3.308
H20,2.714,2.168,-2.813
H21,2.170,3.317,-0.688
H22,0.625,2.267,0.922

0.437 eV higher:
atom,x (Å),y (Å),z (Å)
C1,-1.186,-2.010,2.558
S2,0.002,-1.729,1.227
O3,-0.412,-2.699,0.149
C4,-0.631,-0.108,0.735
C5,-2.021,-0.218,0.151
O6,-3.095,-0.153,0.781
C7,0.255,0.546,-0.283
C8,0.596,-0.125,-1.498
C9,1.477,0.431,-2.410
C10,2.047,1.702,-2.095
C11,1.737,2.362,-0.942
C12,0.858,1.755,-0.011
H13,-2.252,-1.949,2.191
H14,-0.967,-3.021,2.909
H15,-0.980,-1.294,3.346
H16,-0.704,0.504,1.591
H17,-2.102,-0.586,-0.942
H18,0.186,-1.105,-1.690
H19,1.753,-0.057,-3.286
H20,2.680,2.185,-2.807
H21,2.167,3.328,-0.695
H22,0.660,2.256,0.918